## Computed bond strengths (gas phase, 298.15 K, machine-learned potential, ±0.02 eV)

### CN(C)CNc1cccc(C(F)(F)F)c1

bond: radicals formed | bond dissociation enthalpy (eV)
C-N: [CH2]N(C)C + [NH]c1cccc(C(F)(F)F)c1 | 3.009
C-N: C[N]C + [CH2]Nc1cccc(C(F)(F)F)c1 | 3.204
C-N: methyl radical ([CH3]) + C[N]CNc1cccc(C(F)(F)F)c1 | 3.461
N-H: CN(C)C[N]c1cccc(C(F)(F)F)c1 + hydrogen atom ([H]) | 3.913
C-H: CN(C)[CH]Nc1cccc(C(F)(F)F)c1 + hydrogen atom ([H]) | 3.934
C-H: [CH2]N(C)CNc1cccc(C(F)(F)F)c1 + hydrogen atom ([H]) | 4.049
C-N: CN(C)C[NH] + FC(F)(F)c1c[c]ccc1 | 4.436
C-C: CN(C)CNc1c[c]ccc1 + F[C](F)F | 4.806
C-H: CN(C)CNc1c[c]cc(C(F)(F)F)c1 + hydrogen atom ([H]) | 4.892
C-H: CN(C)CNc1[c]ccc(C(F)(F)F)c1 + hydrogen atom ([H]) | 4.911
C-H: CN(C)CNc1[c]c(C(F)(F)F)ccc1 + hydrogen atom ([H]) | 4.945
C-H: CN(C)CNc1cc[c]c(C(F)(F)F)c1 + hydrogen atom ([H]) | 4.988
C-F: CN(C)CNc1cccc([C](F)F)c1 + fluorine atom ([F]) | 5.202

### CN(C)CNc1cccc(C(N)=O)c1

C-N: [CH2]N(C)C + [NH]c1cccc(C(N)=O)c1 | 2.977
C-N: C[N]C + [CH2]Nc1cccc(C(N)=O)c1 | 3.193
C-N: methyl radical ([CH3]) + C[N]CNc1cccc(C(N)=O)c1 | 3.460
N-H: CN(C)C[N]c1cccc(C(N)=O)c1 + hydrogen atom ([H]) | 3.909
C-H: CN(C)[CH]Nc1cccc(C(N)=O)c1 + hydrogen atom ([H]) | 3.935
C-H: [CH2]N(C)CNc1cccc(C(N)=O)c1 + hydrogen atom ([H]) | 4.013
C-N: CN(C)CNc1cccc([C]=O)c1 + amino radical ([NH2]) | 4.251
C-C: CN(C)CNc1c[c]ccc1 + N[C]=O | 4.379
C-N: CN(C)C[NH] + NC(=O)c1c[c]ccc1 | 4.428
N-H: CN(C)CNc1cccc(C([NH])=O)c1 + hydrogen atom ([H]) | 4.789
C-H: CN(C)CNc1[c]c(C(N)=O)ccc1 + hydrogen atom ([H]) | 4.836
C-H: CN(C)CNc1cc[c]c(C(N)=O)c1 + hydrogen atom ([H]) | 4.847
C-H: CN(C)CNc1c[c]cc(C(N)=O)c1 + hydrogen atom ([H]) | 4.875
C-H: CN(C)CNc1[c]ccc(C(N)=O)c1 + hydrogen atom ([H]) | 4.921

### CN(C)CNc1cccc(C2CC2)c1

C-N: [CH2]N(C)C + [NH]c1cccc(C2CC2)c1 | 2.941
C-N: C[N]C + [CH2]Nc1cccc(C2CC2)c1 | 3.193
C-N: methyl radical ([CH3]) + C[N]CNc1cccc(C2CC2)c1 | 3.485
N-H: CN(C)C[N]c1cccc(C2CC2)c1 + hydrogen atom ([H]) | 3.859
C-H: CN(C)[CH]Nc1cccc(C2CC2)c1 + hydrogen atom ([H]) | 3.947
C-H: [CH2]N(C)CNc1cccc(C2CC2)c1 + hydrogen atom ([H]) | 3.994
C-H: CN(C)CNc1cccc([C]2CC2)c1 + hydrogen atom ([H]) | 4.283
C-N: CN(C)C[NH] + [c]1cccc(C2CC2)c1 | 4.388
C-H: CN(C)CNc1cccc(C2[CH]C2)c1 + hydrogen atom ([H]) | 4.729
C-H: CN(C)CNc1c[c]cc(C2CC2)c1 + hydrogen atom ([H]) | 4.867
C-H: CN(C)CNc1[c]c(C2CC2)ccc1 + hydrogen atom ([H]) | 4.880
C-C: CN(C)CNc1c[c]ccc1 + [CH]1CC1 | 4.880
C-H: CN(C)CNc1[c]ccc(C2CC2)c1 + hydrogen atom ([H]) | 4.914
C-H: CN(C)CNc1cc[c]c(C2CC2)c1 + hydrogen atom ([H]) | 4.929

### CN(C)CNc1cccc(C=O)c1

C-N: [CH2]N(C)C + [NH]c1cccc(C=O)c1 | 3.001
C-N: C[N]C + [CH2]Nc1cccc(C=O)c1 | 3.201
C-N: methyl radical ([CH3]) + C[N]CNc1cccc(C=O)c1 | 3.453
N-H: CN(C)C[N]c1cccc(C=O)c1 + hydrogen atom ([H]) | 3.909
C-H: CN(C)[CH]Nc1cccc(C=O)c1 + hydrogen atom ([H]) | 3.936
C-H: CN(C)CNc1cccc([C]=O)c1 + hydrogen atom ([H]) | 3.949
C-H: [CH2]N(C)CNc1cccc(C=O)c1 + hydrogen atom ([H]) | 4.035
C-C: CN(C)CNc1c[c]ccc1 + formyl radical ([CH]=O) | 4.319
C-N: CN(C)C[NH] + O=Cc1c[c]ccc1 | 4.430
C-H: CN(C)CNc1c[c]cc(C=O)c1 + hydrogen atom ([H]) | 4.882
C-H: CN(C)CNc1[c]ccc(C=O)c1 + hydrogen atom ([H]) | 4.913
C-H: CN(C)CNc1[c]c(C=O)ccc1 + hydrogen atom ([H]) | 4.956
C-H: CN(C)CNc1cc[c]c(C=O)c1 + hydrogen atom ([H]) | 4.956

### CN(C)CNc1cccc(Cc2ccccc2)c1

C-N: [CH2]N(C)C + [NH]c1cccc(Cc2ccccc2)c1 | 2.917
C-N: C[N]C + [CH2]Nc1cccc(Cc2ccccc2)c1 | 3.173
C-N: methyl radical ([CH3]) + C[N]CNc1cccc(Cc2ccccc2)c1 | 3.405
C-H: CN(C)CNc1cccc([CH]c2ccccc2)c1 + hydrogen atom ([H]) | 3.647
N-H: CN(C)C[N]c1cccc(Cc2ccccc2)c1 + hydrogen atom ([H]) | 3.837
C-C: CN(C)CNc1c[c]ccc1 + benzyl radical ([CH2]c1ccccc1) | 3.913
C-H: CN(C)[CH]Nc1cccc(Cc2ccccc2)c1 + hydrogen atom ([H]) | 3.914
C-C: [CH2]c1cccc(NCN(C)C)c1 + phenyl radical ([c]1ccccc1) | 3.923
C-H: [CH2]N(C)CNc1cccc(Cc2ccccc2)c1 + hydrogen atom ([H]) | 4.017
C-N: CN(C)C[NH] + [c]1cccc(Cc2ccccc2)c1 | 4.375
C-H: CN(C)CNc1[c]c(Cc2ccccc2)ccc1 + hydrogen atom ([H]) | 4.837
C-H: CN(C)CNc1c[c]cc(Cc2ccccc2)c1 + hydrogen atom ([H]) | 4.868
C-H: CN(C)CNc1cccc(Cc2c[c]ccc2)c1 + hydrogen atom ([H]) | 4.873
C-H: CN(C)CNc1cccc(Cc2cc[c]cc2)c1 + hydrogen atom ([H]) | 4.891
C-H: CN(C)CNc1cccc(Cc2[c]cccc2)c1 + hydrogen atom ([H]) | 4.894
C-H: CN(C)CNc1[c]ccc(Cc2ccccc2)c1 + hydrogen atom ([H]) | 4.903
C-H: CN(C)CNc1cc[c]c(Cc2ccccc2)c1 + hydrogen atom ([H]) | 4.934

### CN(C)CNc1cccc(F)c1

C-N: [CH2]N(C)C + [NH]c1cccc(F)c1 | 2.966
C-N: C[N]C + [CH2]Nc1cccc(F)c1 | 3.177
C-N: methyl radical ([CH3]) + C[N]CNc1cccc(F)c1 | 3.452
N-H: CN(C)C[N]c1cccc(F)c1 + hydrogen atom ([H]) | 3.872
C-H: CN(C)[CH]Nc1cccc(F)c1 + hydrogen atom ([H]) | 3.918
C-H: [CH2]N(C)CNc1cccc(F)c1 + hydrogen atom ([H]) | 3.998
C-N: CN(C)C[NH] + Fc1c[c]ccc1 | 4.399
C-H: CN(C)CNc1c[c]cc(F)c1 + hydrogen atom ([H]) | 4.887
C-H: CN(C)CNc1[c]ccc(F)c1 + hydrogen atom ([H]) | 4.924
C-H: CN(C)CNc1[c]c(F)ccc1 + hydrogen atom ([H]) | 4.991
C-H: CN(C)CNc1cc[c]c(F)c1 + hydrogen atom ([H]) | 5.025
C-F: CN(C)CNc1c[c]ccc1 + fluorine atom ([F]) | 5.482

### CN(C)CNc1cccc(N)c1

C-N: [CH2]N(C)C + [NH]c1cccc(N)c1 | 2.934
C-N: C[N]C + [CH2]Nc1cccc(N)c1 | 3.183
C-N: methyl radical ([CH3]) + C[N]CNc1cccc(N)c1 | 3.470
N-H: CN(C)C[N]c1cccc(N)c1 + hydrogen atom ([H]) | 3.851
C-H: CN(C)[CH]Nc1cccc(N)c1 + hydrogen atom ([H]) | 3.935
N-H: CN(C)CNc1cccc([NH])c1 + hydrogen atom ([H]) | 3.940
C-H: [CH2]N(C)CNc1cccc(N)c1 + hydrogen atom ([H]) | 4.015
C-N: CN(C)C[NH] + Nc1c[c]ccc1 | 4.384
C-N: CN(C)CNc1c[c]ccc1 + amino radical ([NH2]) | 4.509
C-H: CN(C)CNc1c[c]cc(N)c1 + hydrogen atom ([H]) | 4.867
C-H: CN(C)CNc1[c]c(N)ccc1 + hydrogen atom ([H]) | 4.925
C-H: CN(C)CNc1[c]ccc(N)c1 + hydrogen atom ([H]) | 4.942
C-H: CN(C)CNc1cc[c]c(N)c1 + hydrogen atom ([H]) | 4.949

### CN(C)CNc1cccc(O)c1

C-N: [CH2]N(C)C + [NH]c1cccc(O)c1 | 2.938
C-N: C[N]C + [CH2]Nc1cccc(O)c1 | 3.185
C-N: methyl radical ([CH3]) + C[N]CNc1cccc(O)c1 | 3.459
O-H: CN(C)CNc1cccc([O])c1 + hydrogen atom ([H]) | 3.766
N-H: CN(C)C[N]c1cccc(O)c1 + hydrogen atom ([H]) | 3.864
C-H: CN(C)[CH]Nc1cccc(O)c1 + hydrogen atom ([H]) | 3.959
C-H: [CH2]N(C)CNc1cccc(O)c1 + hydrogen atom ([H]) | 3.998
C-N: CN(C)C[NH] + Oc1c[c]ccc1 | 4.399
C-O: CN(C)CNc1c[c]ccc1 + hydroxyl radical ([OH]) | 4.836
C-H: CN(C)CNc1c[c]cc(O)c1 + hydrogen atom ([H]) | 4.877
C-H: CN(C)CNc1[c]c(O)ccc1 + hydrogen atom ([H]) | 4.943
C-H: CN(C)CNc1[c]ccc(O)c1 + hydrogen atom ([H]) | 4.944
C-H: CN(C)CNc1cc[c]c(O)c1 + hydrogen atom ([H]) | 4.961